Proton affinities (computed, isolated molecules, 298.15 K, ±0.5 kcal/mol)

CCc1ccncc1Br

| ion formed | atom | proton affinity (kcal/mol) |
| --- | --- | --- |
| CCc1cc[nH+]cc1Br | N | 222.5 |

CS(=O)(=O)NC(=S)NC(=O)O

| ion formed | atom | proton affinity (kcal/mol) |
| --- | --- | --- |
| CS(=O)(=O)NC(=[SH+])NC(=O)O | S | 205.3 |
| CS(=O)(=O)NC(=S)NC(O)=[OH+] | O | 201.6 |
| CS(=O)(=[OH+])NC(=S)NC(=O)O | O | 190.7 |

CCCNS(=O)(=O)c1cccc(CO)c1

| ion formed | atom | proton affinity (kcal/mol) |
| --- | --- | --- |
| CCCNS(=O)(=[OH+])c1cccc(CO)c1 | O | 203.4 |
| CCCNS(=O)(=O)c1cccc(C[OH2+])c1 | O | 187.9 |

CC(=O)NCOC(=O)CCO

| ion formed | atom | proton affinity (kcal/mol) |
| --- | --- | --- |
| CC(=[OH+])NCOC(=O)CCO | O | 217.4 |
| CC(=O)NCOC(=[OH+])CCO | O | 211.4 |
| CC(=O)NCOC(=O)CC[OH2+] | O | 208.8 |